## Computed conformers (gas phase, atoms numbered as in the SMILES, hydrogens last, from a machine-learned potential, ±0.1 kcal/mol)

### CC(=O)[C@@H]1C[C@@H]1/C=C\Cc1ccccc1

| conformer | shape | ΔE (kcal/mol) |
| --- | --- | --- |
| 1 | C1-C2-C4-C5 -170°; C5-C6-C7-C8 176°; C7-C8-C9-C10 74°; C8-C9-C10-C11 62° | 0.00 |
| 2 | C1-C2-C4-C5 -172°; C5-C6-C7-C8 170°; C7-C8-C9-C10 94°; C8-C9-C10-C11 89° | 0.60 |
| 3 | C1-C2-C4-C5 -158°; C5-C6-C7-C8 -170°; C7-C8-C9-C10 105°; C8-C9-C10-C11 163° | 0.60 |

### CC(=O)[C@@H]1C[C@@H]1/C=C/O

| conformer | shape | ΔE (kcal/mol) |
| --- | --- | --- |
| 1 | C1-C2-C4-C5 -163°; C5-C6-C7-C8 151°; C7-C8-O9-H19 -1° | 0.00 |
| 2 | C1-C2-C4-C5 -177°; C5-C6-C7-C8 4°; C7-C8-O9-H19 174° | 2.45 |

### CC(=O)[C@@H]1C[C@@H]1/C=C\O

| conformer | shape | ΔE (kcal/mol) |
| --- | --- | --- |
| 1 | C1-C2-C4-C5 -161°; C5-C6-C7-C8 -7°; C7-C8-O9-H19 -39°; hydrogen bond O9-H···O3 1.77 Å | 0.00 |
| 2 | C1-C2-C4-C5 -166°; C5-C6-C7-C8 150°; C7-C8-O9-H19 -178° | 1.25 |
| 3 | C1-C2-C4-C5 -8°; C5-C6-C7-C8 -138°; C7-C8-O9-H19 16°; hydrogen bond O9-H···O3 2.27 Å | 2.60 |

### CC(=O)/C=C/[C@@H]1C[C@@H]1B(O)O

| conformer | shape | ΔE (kcal/mol) |
| --- | --- | --- |
| 1 | C1-C2-C4-C5 1°; C4-C5-C6-C7 -147°; C7-C8-B9-O10 158°; C8-B9-O10-H21 2°; C8-B9-O11-H22 -180° | 0.00 |
| 2 | C1-C2-C4-C5 177°; C4-C5-C6-C7 -147°; C7-C8-B9-O10 4°; C8-B9-O10-H21 5°; C8-B9-O11-H22 3° | 4.59 |
| 3 | C1-C2-C4-C5 177°; C4-C5-C6-C7 -9°; C7-C8-B9-O10 173°; C8-B9-O10-H21 -179°; C8-B9-O11-H22 -176° | 5.49 |

### CC(=O)/C=C/[C@@H]1C[C@@H]1C(F)F

| conformer | shape | ΔE (kcal/mol) |
| --- | --- | --- |
| 1 | C1-C2-C4-C5 0°; C4-C5-C6-C7 -150°; C7-C8-C9-F10 95° | 0.00 |
| 2 | C1-C2-C4-C5 178°; C4-C5-C6-C7 -18°; C7-C8-C9-F10 86° | 1.25 |
| 3 | C1-C2-C4-C5 -176°; C4-C5-C6-C7 115°; C7-C8-C9-F10 84° | 2.13 |
| 4 | C1-C2-C4-C5 -1°; C4-C5-C6-C7 -25°; C7-C8-C9-F10 -25° | 2.64 |